Enthalpies of isomers of C4H9NO, calculated (gas phase, 298.15 K, ±0.3 kcal/mol)

isomer,enthalpy above the lowest of these (kcal/mol)
N[C@H]1CCCO1,0.0
N[C@H]1CC[C@H]1O,14.0
NC[C@H]1C[C@H]1O,20.6
OC[C@H]1CCN1,21.1
NC[C@H]1CCO1,22.7
CO[C@H]1CCN1,28.2